A relaxed molecule, calculated positions (Å). Atoms in no particular order

21
C6H11NO3
C 0.771 -0.045 3.919
H -0.911 -0.848 -4.176
O -0.774 0.975 -3.335
C -0.860 -1.100 -2.041
C 0.500 0.975 2.861
H 1.696 -0.570 3.689
H -0.503 1.331 -2.480
H 1.022 -1.038 -1.009
N -0.020 0.706 -0.612
H 0.845 0.447 4.881
O 0.390 2.155 3.016
H -0.032 -0.779 3.929
C 0.164 1.170 0.541
H -0.795 -2.180 -2.188
C -0.422 -0.394 -3.315
H 0.162 2.228 0.757
H 0.661 -0.519 -3.449
H -0.359 -1.277 0.058
C -0.014 -0.740 -0.828
H -1.906 -0.856 -1.849
O 0.390 0.358 1.634

Bonds of each atom but hydrogen, with their lengths:
C1: C5 1.494, H6 1.088, H10 1.083, H12 1.088
O3: H7 0.965, C15 1.414
C4: H14 1.092, C15 1.521, C19 1.522, H20 1.091
C5: C1 1.494, O11 1.195, O21 1.378
N9: C13 1.256, C19 1.462
O11: C5 1.195
C13: N9 1.256, H16 1.080, O21 1.380
C15: H2 1.089, O3 1.414, C4 1.521, H17 1.098
C19: C4 1.522, H8 1.093, N9 1.462, H18 1.092
O21: C5 1.378, C13 1.380

Double bonds: C5=O11, N9=C13

C13=N9 Z: O21 and C19 on the same side

SMILES: CC(=O)O/C=N\CCCO

Atoms in the order of the SMILES: C1, C5, O11, O21, C13, N9, C19, C4, C15, O3